## Reaction enthalpies from bond strengths, computed (gas phase, 298.15 K, bond dissociation enthalpies in kcal/mol, ±0.6 kcal/mol)

CS(=O)(=O)C1CCCC(C(N)=O)N1 + S → CS(=O)(=O)C1CCCC(S)N1 + NC=O
Broken: C-C in CS(=O)(=O)C1CCCC(C(N)=O)N1 81.4, S-H in S 90.9
Formed: C-S in CS(=O)(=O)C1CCCC(S)N1 69.4, C-H in NC=O 93.8
ΔH = 172.3 - 163.2 = 9.1 kcal/mol